## Geometry and vibrations of C1=N[C@@H]1[C@H]1CO1, C4H5NO (calculated, isolated molecules, Å, at the energy minimum)

Vibrational wavenumbers, cm⁻¹: 71, 238, 279, 411, 516, 737, 777, 853, 862, 949, 1019, 1045, 1098, 1153, 1163, 1184, 1281, 1287, 1330, 1474, 1536, 1692, 3113, 3138, 3148, 3209, 3234
Zero-point energy: 2.281 eV
Entropy at 298.15 K (vibrations below 60 cm^-1 counted as 60): 316.5 J/(mol K)
Rotational constants (GHz): 12.607, 2.369, 2.179

11
C4H5NO
H 1.1967 -0.9274 0.5254
O -1.3728 -1.0376 -0.3920
H -1.1730 -0.2953 -2.3759
C -0.5303 0.1155 -0.3056
N 1.4523 1.2702 0.8749
H 0.4993 1.0277 2.8286
C -0.5991 -0.6664 -1.5372
H 0.2136 -1.3416 -1.7742
C 0.7467 0.8037 1.8034
C 0.6283 -0.0091 0.6129
H -1.0617 1.0602 -0.2604